Calculated conformers (gas phase, atoms numbered as in the SMILES, hydrogens last, ±0.1 kcal/mol)

C[C@H]1CN(C#CN2CSC[C@H]2S(N)(=O)=O)[C@@H](C#N)c2ncnnc21

| conformer | shape | ΔE (kcal/mol) |
| --- | --- | --- |
| 1 | C10-C11-S12-N13 173°; C11-S12-N13-H36 -113°; hydrogen bond N13-H···N18 2.11 Å | 0.00 |
| 2 | C10-C11-S12-N13 -180°; C11-S12-N13-H36 127° | 0.07 |
| 3 | C10-C11-S12-N13 -179°; C11-S12-N13-H36 124° | 0.81 |
| 4 | C10-C11-S12-N13 -170°; C11-S12-N13-H36 -58° | 0.90 |
| 5 | C10-C11-S12-N13 49°; C11-S12-N13-H36 -119°; hydrogen bond N13-H···N18 2.18 Å | 1.15 |

C[C@H]1CN(C#CN2CSC[C@@H]2S(N)(=O)=O)[C@H](C#N)c2ncnnc21

| conformer | shape | ΔE (kcal/mol) |
| --- | --- | --- |
| 1 | C10-C11-S12-N13 178°; C11-S12-N13-H36 107° | 0.00 |
| 2 | C10-C11-S12-N13 -173°; C11-S12-N13-H36 113°; hydrogen bond N13-H···N18 2.12 Å | 0.19 |
| 3 | C10-C11-S12-N13 -48°; C11-S12-N13-H36 -112°; hydrogen bond N13-H···N18 2.18 Å | 1.35 |
| 4 | C10-C11-S12-N13 -80°; C11-S12-N13-H36 98° | 1.56 |

C[C@H]1CN(C#CN2CSC[C@@H]2S(N)(=O)=O)[C@@H](C#N)c2ncnnc21

| conformer | shape | ΔE (kcal/mol) |
| --- | --- | --- |
| 1 | C10-C11-S12-N13 -176°; C11-S12-N13-H36 -67° | 0.00 |
| 2 | C10-C11-S12-N13 179°; C11-S12-N13-H36 -126° | 2.69 |
| 3 | C10-C11-S12-N13 60°; C11-S12-N13-H36 -118° | 3.82 |
| 4 | C10-C11-S12-N13 -172°; C11-S12-N13-H36 112°; hydrogen bond N13-H···N18 2.16 Å | 4.53 |

C[C@H]1CN(C)CS[C@H](NC(=O)[C@H]2CO2)[C@H]1C(=O)Nc1ncc[nH]1

| conformer | shape | ΔE (kcal/mol) |
| --- | --- | --- |
| 1 | S7-C8-N9-C10 -88°; C8-N9-C10-O11 -11°; N9-C10-C12-C13 -67°; C8-C15-C16-O17 76°; C15-C16-N18-C19 175°; hydrogen bond N9-H···O14 2.13 Å; hydrogen bond N18-H···O11 2.12 Å; hydrogen bond N23-H···O17 2.04 Å | 0.00 |
| 2 | S7-C8-N9-C10 105°; C8-N9-C10-O11 -1°; N9-C10-C12-C13 -61°; C8-C15-C16-O17 55°; C15-C16-N18-C19 176°; hydrogen bond N23-H···O17 2.04 Å | 1.55 |
| 3 | S7-C8-N9-C10 154°; C8-N9-C10-O11 6°; N9-C10-C12-C13 -61°; C8-C15-C16-O17 110°; C15-C16-N18-C19 178°; hydrogen bond N18-H···O11 2.14 Å; hydrogen bond N23-H···O17 2.04 Å | 2.12 |
| 4 | S7-C8-N9-C10 154°; C8-N9-C10-O11 10°; N9-C10-C12-C13 154°; C8-C15-C16-O17 109°; C15-C16-N18-C19 176°; hydrogen bond N18-H···O11 2.08 Å; hydrogen bond N23-H···O17 2.04 Å | 2.49 |
| 5 | S7-C8-N9-C10 105°; C8-N9-C10-O11 -5°; N9-C10-C12-C13 -63°; C8-C15-C16-O17 39°; C15-C16-N18-C19 -176°; hydrogen bond N23-H···O17 2.05 Å | 4.32 |

C[C@H]1CN(C)CS[C@H](NC(=O)[C@H]2CO2)[C@@H]1C(=O)Nc1ncc[nH]1

| conformer | shape | ΔE (kcal/mol) |
| --- | --- | --- |
| 1 | S7-C8-N9-C10 92°; C8-N9-C10-O11 9°; N9-C10-C12-C13 -62°; C8-C15-C16-O17 123°; C15-C16-N18-C19 177°; hydrogen bond N9-H···N4 2.14 Å; hydrogen bond N23-H···O17 2.09 Å | 0.00 |
| 2 | S7-C8-N9-C10 169°; C8-N9-C10-O11 6°; N9-C10-C12-C13 -60°; C8-C15-C16-O17 -82°; C15-C16-N18-C19 -168°; hydrogen bond N18-H···O11 2.21 Å; hydrogen bond N23-H···O17 2.02 Å | 1.67 |
| 3 | S7-C8-N9-C10 88°; C8-N9-C10-O11 6°; N9-C10-C12-C13 -58°; C8-C15-C16-O17 50°; C15-C16-N18-C19 179°; hydrogen bond N9-H···O17 2.13 Å; hydrogen bond N23-H···O17 2.05 Å | 3.50 |
| 4 | S7-C8-N9-C10 -120°; C8-N9-C10-O11 -2°; N9-C10-C12-C13 -65°; C8-C15-C16-O17 -101°; C15-C16-N18-C19 -174°; hydrogen bond N9-H···O14 2.10 Å; hydrogen bond N18-H···O11 1.81 Å; hydrogen bond N23-H···O17 2.04 Å | 6.64 |

C[C@H]1CN(C)CS[C@H](NC(=O)[C@@H]2CO2)[C@H]1C(=O)Nc1ncc[nH]1

| conformer | shape | ΔE (kcal/mol) |
| --- | --- | --- |
| 1 | S7-C8-N9-C10 149°; C8-N9-C10-O11 8°; N9-C10-C12-C13 64°; C8-C15-C16-O17 -105°; C15-C16-N18-C19 177°; hydrogen bond N18-H···N4 1.84 Å; hydrogen bond N23-H···O17 2.04 Å | 0.00 |
| 2 | S7-C8-N9-C10 -74°; C8-N9-C10-O11 -1°; N9-C10-C12-C13 63°; C8-C15-C16-O17 71°; C15-C16-N18-C19 169°; hydrogen bond N9-H···O14 2.18 Å; hydrogen bond N23-H···O17 2.03 Å | 1.12 |
| 3 | S7-C8-N9-C10 113°; C8-N9-C10-O11 13°; N9-C10-C12-C13 65°; C8-C15-C16-O17 -154°; C15-C16-N18-C19 176°; hydrogen bond N18-H···O11 2.00 Å; hydrogen bond N23-H···O17 2.00 Å | 1.36 |
| 4 | S7-C8-N9-C10 129°; C8-N9-C10-O11 3°; N9-C10-C12-C13 64°; C8-C15-C16-O17 80°; C15-C16-N18-C19 172°; hydrogen bond N23-H···O17 2.05 Å | 1.46 |
| 5 | S7-C8-N9-C10 154°; C8-N9-C10-O11 8°; N9-C10-C12-C13 65°; C8-C15-C16-O17 109°; C15-C16-N18-C19 176°; hydrogen bond N18-H···O11 2.13 Å; hydrogen bond N23-H···O17 2.04 Å | 2.01 |